A relaxed molecule: calculated positions (pm); atoms in the order of the SMILES, hydrogens last

C[S@](=O)[C@@H]1CC[C@H](c2ccc(F)cc2)C1=O

Angles: C1–S2–O3 107°, C1–S2–C4 99°, O3–S2–C4 107°, S2–C4–C5 109°, S2–C4–C15 111°, C5–C4–C15 105°, C4–C5–C6 104°, C5–C6–C7 104°, C6–C7–C8 117°, C6–C7–C15 104°, C8–C7–C15 114°, C7–C8–C9 120°, C7–C8–C14 121°, C9–C8–C14 119°, C8–C9–C10 121°, C9–C10–C11 119°, C10–C11–F12 119°, C10–C11–C13 122°, F12–C11–C13 119°, C11–C13–C14 118°, C8–C14–C13 121°, C4–C15–C7 109°, C4–C15–O16 125°, C7–C15–O16 126°

C7 [C@H]: H25, C8, C15 anticlockwise seen from C6

{"atoms": ["C", "S", "O", "C", "C", "C", "C", "C", "C", "C", "C", "F", "C", "C", "C", "O", "H", "H", "H", "H", "H", "H", "H", "H", "H", "H", "H", "H", "H"],
 "positions": [[341.2, -82.6, 126.5], [281.8, 81.7, 87.0], [164.2, 106.9, 174.2], [219.0, 48.7, -81.5], [158.3, 177.4, -137.8], [10.6, 171.3, -96.3], [-26.9, 23.4, -111.1], [-144.7, -24.6, -31.5], [-144.5, -14.1, 107.9], [-252.7, -58.7, 182.3], [-360.9, -113.8, 115.8], [-466.0, -157.2, 187.6], [-364.6, -126.3, -21.6], [-255.1, -81.1, -94.7], [103.0, -50.7, -79.3], [113.8, -168.9, -58.6], [259.4, -153.9, 120.0], [379.3, -75.7, 228.0], [421.5, -109.2, 57.9], [304.0, 9.2, -137.2], [167.3, 176.6, -246.6], [208.5, 266.9, -101.1], [-52.6, 235.9, -156.7], [0.8, 200.7, 8.0], [-44.8, 2.2, -217.2], [-58.5, 28.2, 158.4], [-254.1, -51.6, 290.0], [-450.8, -170.3, -69.5], [-256.0, -90.6, -202.5]]}